Conformers of NC[C@@H]1CC[C@@H](c2ccncc2)CC1 (computed, gas phase, atoms numbered as in the SMILES, hydrogens last, ±0.4 kJ/mol)

conformer	shape	relative energy (kJ/mol)
1	H15-N1-C2-C3 -69°; N1-C2-C3-C4 -63°; C5-C6-C7-C8 62°; C2 on C3 equatorial; C7 on C6 equatorial	0.00
2	H15-N1-C2-C3 -166°; N1-C2-C3-C4 63°; C5-C6-C7-C8 -119°; C2 on C3 equatorial; C7 on C6 equatorial	1.90
3	H15-N1-C2-C3 60°; N1-C2-C3-C4 63°; C5-C6-C7-C8 -118°; C2 on C3 equatorial; C7 on C6 equatorial	2.86
4	H15-N1-C2-C3 -174°; N1-C2-C3-C4 -171°; C5-C6-C7-C8 65°	27.12
5	H15-N1-C2-C3 -58°; N1-C2-C3-C4 -57°; C5-C6-C7-C8 -111°	29.19